# Geometry (computed, gas phase, Å, at the energy minimum)

## CO[C@H]1CC[C@@H]([N+](=O)[O-])CC[C@H]1N, C8H16N2O3

29
CO[C@H]1CC[C@@H]([N+](=O)[O-])CC[C@H]1N C8H16N2O3
H 0.718 2.517 1.691
C 0.548 -0.574 -0.873
H -0.638 -1.740 0.483
C -0.799 -0.942 -0.256
H 1.490 -1.241 0.936
N 2.782 1.750 0.210
O 3.391 2.542 0.913
H -2.536 1.875 -0.131
C 1.785 0.856 0.904
H -2.280 -3.016 -2.321
H -2.438 0.726 -1.283
O -1.715 -1.415 -1.235
H 2.223 0.709 1.889
C 0.508 1.683 1.023
H 0.456 0.346 -1.449
C -1.478 -2.744 -1.641
O 2.888 1.665 -1.004
H -0.374 0.139 2.277
C -0.688 0.881 1.538
H 0.253 2.097 0.048
H -2.385 -0.258 0.942
H -1.490 -3.422 -0.782
H 0.821 -1.360 -1.577
H 2.619 -0.703 -0.280
H -1.355 1.566 2.065
C 1.656 -0.475 0.175
N -1.919 1.190 -0.548
H -0.524 -2.853 -2.162
C -1.520 0.201 0.448

Rotational constants (GHz): 1.451, 0.484, 0.418

## CO[C@H]1CC[C@H]([Si](C)(C)C)[C@@H]1CCC1CCCCC1, C17H34OSi

53
CO[C@H]1CC[C@H]([Si](C)(C)C)[C@@H]1CCC1CCCCC1 C17H34OSi
H -0.016 1.609 -0.061
H -1.674 1.398 1.768
H 1.700 0.220 4.060
C 1.672 0.518 1.921
H -0.564 -4.333 -0.535
C 3.705 -0.335 0.733
Si -2.957 1.314 -0.365
C 0.346 0.919 -0.826
H 5.184 -1.248 2.015
H -1.810 1.039 -3.104
H 0.975 -1.508 -1.897
H -0.935 -1.660 -3.810
C 4.100 -1.136 1.968
H -5.393 1.801 -0.284
C -4.766 1.046 -0.762
H 0.586 0.621 1.881
C 3.577 -0.472 3.237
C -0.110 -1.368 -1.848
H 0.975 -3.469 -0.752
O -0.714 -2.634 -1.610
H -4.945 1.099 -1.837
H -3.152 3.767 -0.494
C -2.485 3.031 -0.947
C 2.068 -0.278 3.161
H 2.268 0.173 -1.479
H 4.059 0.504 3.355
H 0.210 1.437 -1.780
H 0.053 -0.213 -3.660
H -2.548 -0.970 -0.962
C 2.194 -0.131 0.640
H 2.084 1.532 1.992
C -2.707 1.185 1.486
H -0.496 -0.765 0.207
H 1.735 -1.125 0.559
C -1.993 -0.058 -1.212
H 4.065 -0.829 -0.173
H -2.584 3.124 -2.030
H -3.348 1.888 2.020
C -1.927 0.011 -2.755
H 1.583 -1.259 3.123
H -1.464 3.298 -0.680
H -2.841 -0.374 -3.205
H 4.189 0.648 0.770
H 3.680 -2.143 1.892
H -5.101 0.067 -0.417
C -0.099 -3.351 -0.567
H 2.343 1.645 -0.544
C 1.840 0.675 -0.607
C -0.535 -0.333 -0.795
H 3.841 -1.065 4.114
H -2.947 0.181 1.841
H -0.232 -2.868 0.405
C -0.689 -0.828 -3.153

Rotational constants (GHz): 0.471, 0.202, 0.172

## CO[C@H]1CC[C@@H]([Si](C)(C)C)[C@@H]1CCC1CCCCC1, C17H34OSi

53
CO[C@H]1CC[C@@H]([Si](C)(C)C)[C@@H]1CCC1CCCCC1 C17H34OSi
H 4.515 2.154 -0.892
H 5.594 -0.686 -1.460
H -0.490 -1.790 2.298
H 2.425 0.190 1.263
C 1.514 -0.204 -3.373
C 0.008 -0.142 -3.610
H -2.070 0.740 -0.068
C -4.126 -0.599 3.200
H -2.884 1.083 2.693
H 3.030 -1.429 0.915
H 1.961 0.751 -3.656
C 4.626 -0.916 -1.908
H -0.574 2.907 -0.948
C -0.363 -0.555 -0.231
H -0.806 -0.331 3.222
C 3.541 1.873 -1.297
C -3.310 0.205 2.194
H -1.444 -2.343 4.518
H 2.008 -0.989 -3.946
C -3.238 -1.154 4.307
C -2.097 -1.979 3.723
H 0.369 -1.029 0.427
H 0.704 1.221 -0.746
Si 3.248 0.039 -1.078
H -0.286 0.276 -4.571
H -4.920 0.020 3.622
H -3.954 0.579 1.395
H -1.555 0.578 -2.259
C -0.486 0.718 -2.459
H 3.522 2.160 -2.349
H -2.001 2.823 -1.999
H -0.700 3.981 -2.355
H -0.418 -1.144 -3.516
C -1.370 0.230 0.600
H 1.458 -1.512 -1.682
H -2.607 -1.458 1.050
H -0.844 1.019 1.150
C 1.609 -0.439 -1.855
H -2.822 -0.323 4.885
H -2.512 -2.862 3.226
H -0.874 -1.370 -0.757
H 2.785 2.465 -0.780
H -4.614 -1.431 2.682
C -1.289 -1.172 2.711
O -0.262 2.071 -2.831
H 4.466 -1.992 -1.822
C 3.212 -0.366 0.750
C -2.167 -0.611 1.593
H 4.160 -0.113 1.226
H 4.685 -0.672 -2.970
C -0.918 2.984 -1.984
H -3.827 -1.759 4.998
C 0.385 0.303 -1.248

Rotational constants (GHz): 0.482, 0.167, 0.140

## CO[C@H]1CC[C@@]1(Br)C(C)(C)C, C9H17BrO

28
CO[C@H]1CC[C@@]1(Br)C(C)(C)C C9H17BrO
C 0.071 0.500 -1.013
C -1.357 -1.550 0.961
H -0.445 -0.559 -2.851
H 1.311 -0.191 3.469
H -1.408 -1.793 -1.286
C 0.224 0.233 -2.513
O -0.127 0.311 2.064
C 1.074 0.604 2.758
H 2.084 1.288 -0.740
H -2.171 -0.835 0.890
H 0.646 -1.565 1.781
C -0.762 -1.909 -0.419
C -0.036 -0.855 1.304
H 0.911 1.533 3.296
C -1.351 1.027 -0.770
H 1.915 0.725 2.072
H 0.878 2.478 -1.230
H -0.025 1.140 -3.064
H -0.317 -2.899 -0.433
H -1.648 -2.372 1.610
H 0.900 1.894 0.432
H -1.480 1.938 -1.356
C 0.307 -0.805 -0.222
H 1.244 -0.052 -2.765
H -1.514 1.271 0.277
H -2.112 0.320 -1.097
Br 2.137 -1.478 -0.552
C 1.051 1.601 -0.604

Rotational constants (GHz): 0.899, 0.732, 0.621